## Computed bonds broken and formed (isolated molecules, 298.15 K, bond dissociation enthalpies in kJ/mol, ±2 kJ/mol)

COCOc1cccc(Cl)c1 + O (water) -> COO (methyl hydroperoxide) + COc1cccc(Cl)c1: ΔH 277 kJ/mol
  broken: O-C in COCOc1cccc(Cl)c1 375, O-H in O (water) 496
  formed: O-O in COO (methyl hydroperoxide) 184, C-H in COc1cccc(Cl)c1 410